Reaction enthalpies from bond strengths (calculated, isolated molecules, 298.15 K, bond dissociation enthalpies in kJ/mol, from a machine-learned potential, ±1.9 kJ/mol)

Cc1ccncc1 + methane (C) → Cc1ccncc1C + hydrogen ([H][H])
Broken: C-H in Cc1ccncc1 472.9, C-H in methane (C) 438.0
Formed: C-C in Cc1ccncc1C 435.7, H-H in hydrogen ([H][H]) 435.4
ΔH = 910.9 - 871.1 = 39.8 kJ/mol